Vibrations (computed, gas phase, harmonic)

CP(C)[C@@H]1CCC[C@@H]2C[C@H]3SNC[C@@]3(C(=O)O)[C@H]2C1, C14H24NO2PS

Frequencies (harmonic, cm-1): 12, 38, 46, 53, 64, 110, 128, 159, 184, 194, 198, 210, 227, 241, 267, 281, 290, 314, 324, 357, 367, 375, 400, 440, 475, 504, 516, 550, 577, 579, 653, 670, 681, 703, 724, 727, 732, 776, 783, 803, 829, 846, 876, 879, 891, 906, 919, 937, 952, 965, 980, 1006, 1013, 1040, 1057, 1066, 1074, 1092, 1100, 1117, 1128, 1152, 1165, 1174, 1184, 1198, 1221, 1242, 1248, 1265, 1269, 1286, 1302, 1315, 1320, 1327, 1334, 1342, 1349, 1354, 1363, 1375, 1382, 1389, 1394, 1409, 1412, 1421, 1466, 1470, 1475, 1478, 1484, 1486, 1492, 1493, 1503, 1509, 1791, 2995, 3001, 3002, 3010, 3020, 3022, 3024, 3027, 3032, 3036, 3061, 3062, 3070, 3076, 3078, 3091, 3109, 3110, 3110, 3125, 3131, 3142, 3492, 3773
Zero-point energy: 232.8 kcal/mol
Entropy at 298.15 K (vibrations below 60 cm^-1 counted as 60): 594.3 J/(mol K)
Rotational constants (GHz): 0.511, 0.235, 0.188

CP(C)[C@@H]1CCC[C@@H]2CC[C@@]21C(=O)Nc1ncncn1, C14H21N4OP

Frequencies (harmonic, cm-1): 26, 41, 55, 80, 89, 103, 141, 148, 168, 189, 204, 209, 226, 236, 265, 274, 294, 316, 338, 357, 365, 377, 405, 429, 480, 512, 556, 618, 624, 686, 692, 697, 718, 721, 724, 754, 784, 815, 833, 835, 849, 859, 874, 900, 918, 930, 953, 967, 969, 977, 988, 993, 1009, 1017, 1034, 1046, 1074, 1103, 1125, 1136, 1169, 1175, 1187, 1193, 1204, 1231, 1239, 1258, 1267, 1273, 1289, 1297, 1314, 1328, 1331, 1346, 1360, 1375, 1376, 1387, 1396, 1424, 1445, 1465, 1474, 1475, 1476, 1486, 1490, 1493, 1502, 1507, 1544, 1611, 1622, 1741, 3009, 3019, 3019, 3020, 3042, 3046, 3066, 3069, 3085, 3088, 3096, 3105, 3105, 3107, 3126, 3133, 3140, 3161, 3178, 3192, 3574
Zero-point energy: 216.2 kcal/mol
Entropy at 298.15 K (vibrations below 60 cm^-1 counted as 60): 585.0 J/(mol K)
Rotational constants (GHz): 0.416, 0.267, 0.249

CP(C)[C@@H]1CCC[C@H]2CC[C@@]21C(=O)Nc1ncncn1, C14H21N4OP

Frequencies (harmonic, cm-1): 29, 60, 64, 73, 100, 122, 144, 161, 178, 203, 210, 219, 235, 241, 242, 269, 282, 290, 338, 368, 373, 389, 445, 452, 463, 505, 558, 616, 658, 662, 693, 699, 712, 726, 729, 731, 778, 799, 834, 835, 837, 853, 879, 889, 907, 923, 926, 961, 967, 971, 988, 1003, 1012, 1022, 1047, 1054, 1078, 1109, 1129, 1151, 1169, 1176, 1181, 1187, 1208, 1222, 1234, 1253, 1263, 1280, 1284, 1297, 1314, 1321, 1329, 1352, 1355, 1370, 1374, 1382, 1424, 1444, 1448, 1463, 1467, 1476, 1480, 1486, 1491, 1501, 1509, 1512, 1542, 1610, 1622, 1749, 3013, 3015, 3021, 3023, 3025, 3041, 3051, 3070, 3076, 3078, 3085, 3108, 3110, 3129, 3129, 3130, 3136, 3142, 3183, 3192, 3580
Zero-point energy: 216.3 kcal/mol
Entropy at 298.15 K (vibrations below 60 cm^-1 counted as 60): 580.6 J/(mol K)
Rotational constants (GHz): 0.464, 0.274, 0.215

CP(C)[C@@H]1CCC[C@@H]2CC[C@H]3CCO[C@@H]3CC[C@@H]21, C16H29OP

Frequencies (harmonic, cm-1): 42, 61, 70, 76, 121, 142, 157, 165, 188, 199, 212, 239, 243, 250, 269, 289, 297, 321, 326, 338, 357, 418, 448, 474, 499, 516, 539, 583, 623, 661, 687, 725, 739, 765, 784, 826, 837, 862, 868, 881, 896, 897, 907, 924, 939, 949, 962, 963, 981, 1005, 1007, 1041, 1043, 1048, 1060, 1085, 1104, 1106, 1115, 1131, 1135, 1163, 1163, 1176, 1187, 1206, 1212, 1242, 1251, 1258, 1268, 1273, 1282, 1302, 1310, 1318, 1327, 1327, 1331, 1340, 1346, 1347, 1360, 1379, 1380, 1383, 1386, 1389, 1393, 1402, 1405, 1420, 1427, 1465, 1471, 1475, 1482, 1485, 1487, 1490, 1492, 1494, 1499, 1504, 1513, 1536, 2966, 2984, 2986, 3005, 3007, 3011, 3015, 3018, 3018, 3018, 3020, 3025, 3034, 3041, 3047, 3055, 3058, 3063, 3070, 3071, 3076, 3078, 3089, 3092, 3107, 3108, 3108, 3126, 3130
Zero-point energy: 269.0 kcal/mol
Entropy at 298.15 K (vibrations below 60 cm^-1 counted as 60): 569.5 J/(mol K)
Rotational constants (GHz): 0.572, 0.269, 0.203

CP(C)[C@@H]1CCC[C@@H]2CCC[C@H]21, C11H21P

Frequencies (harmonic, cm-1): 47, 76, 108, 142, 164, 196, 209, 222, 246, 261, 290, 316, 335, 374, 429, 469, 495, 561, 629, 688, 721, 770, 779, 819, 831, 863, 863, 887, 895, 922, 923, 941, 966, 966, 985, 1029, 1044, 1080, 1085, 1116, 1126, 1140, 1151, 1159, 1219, 1229, 1246, 1271, 1278, 1293, 1306, 1314, 1322, 1329, 1330, 1341, 1347, 1365, 1372, 1383, 1394, 1407, 1466, 1471, 1476, 1486, 1489, 1491, 1494, 1501, 1502, 1521, 2969, 2972, 2986, 3010, 3012, 3020, 3021, 3024, 3035, 3036, 3064, 3066, 3074, 3086, 3087, 3096, 3107, 3108, 3114, 3132, 3146
Zero-point energy: 188.9 kcal/mol
Entropy at 298.15 K (vibrations below 60 cm^-1 counted as 60): 467.2 J/(mol K)
Rotational constants (GHz): 1.202, 0.618, 0.435